Geometry, calculated (isolated molecules, Å, at the energy minimum):

CO[C@@H]1C[C@H](N)[C@@]1(/N=C/c1cc(C(F)F)ns1)C(=O)NC(C)=O, C13H16F2N4O3S:

39
CO[C@@H]1C[C@H](N)[C@@]1(/N=C/c1cc(C(F)F)ns1)C(=O)NC(C)=O C13H16F2N4O3S
N 0.0970 -2.4503 -1.1567
N 0.6462 1.7885 -2.2300
C -3.6580 2.1430 1.9675
C 1.6189 0.8232 -1.7735
H 2.6483 -1.3852 2.2327
H 0.6455 -5.5154 -2.4413
O 2.2597 -2.0313 -1.8032
H 1.8693 -4.5672 -1.5464
H -1.8169 3.3327 1.6246
C -1.8236 1.2656 0.9360
S -2.9989 0.0227 0.9934
N -0.2094 -0.0446 -0.1746
H 1.3255 -3.9948 -3.0979
F -4.6888 4.2401 1.8735
C 1.0824 -0.2570 -0.7479
O 2.0597 0.4559 1.4848
C 1.0030 -4.5199 -2.2023
H 1.1211 2.6096 -2.5816
H 3.6298 1.5141 -1.0320
F -3.9512 3.5591 3.8062
H 2.1406 0.2843 -2.5654
C 2.3282 0.1396 0.1604
C 1.7961 -0.7019 2.2595
C -0.1153 -3.7820 -1.5332
H -0.6889 -1.9958 -0.7095
C -4.5359 3.1386 2.6540
C 1.2149 -1.6693 -1.2956
H -5.5152 2.7268 2.8833
C -2.3383 2.3943 1.5214
H 1.6248 -0.3715 3.2790
C -0.5055 1.0822 0.3466
H 2.2195 2.2599 -0.2432
H 0.9071 -1.2218 1.8924
C 2.6015 1.3568 -0.7185
O -1.1953 -4.2739 -1.2982
H 3.0882 -0.6406 0.0739
N -4.1346 0.9333 1.7555
H 0.0836 1.4183 -2.9849
H 0.1651 1.9341 0.3912

Rotational constants (GHz): 0.378, 0.123, 0.107

Fc1ccc([C@@H]2C=CCC[C@@H]2CCl)cc1, C13H14ClF:

29
Fc1ccc([C@@H]2C=CCC[C@@H]2CCl)cc1 C13H14ClF
C 1.0179 0.5171 -0.0262
C -1.2944 0.5274 1.0425
H 0.5227 1.1273 -3.5602
H -3.2194 0.4525 2.0258
H 0.3567 -2.2071 -0.0872
C 1.0265 -0.4747 -1.2097
C -0.1767 1.1184 -2.7185
C 0.7578 1.9082 -0.5374
C -0.2050 -0.2703 -2.0886
C -2.1814 0.1554 2.0472
C -0.3829 -0.9946 3.1841
F -2.5554 -0.9662 4.0757
C 1.1341 -1.9265 -0.7938
H 1.5245 -0.9137 2.2214
C -1.7064 -0.6041 3.0990
H 0.0917 3.2083 -2.0296
H 1.0862 -2.5786 -1.6616
Cl 2.7024 -2.2794 -0.0005
H 1.0061 2.7246 0.1304
H -0.2403 -1.0328 -2.8685
H -1.6487 1.1452 0.2290
C 0.4870 -0.6127 2.1696
C 0.2311 2.1753 -1.7342
H -1.1537 1.3656 -3.1383
H -1.1064 -0.3923 -1.4838
H 2.0171 0.5005 0.4153
H -0.0484 -1.5789 4.0283
C 0.0471 0.1427 1.0800
H 1.9103 -0.2364 -1.8102

Rotational constants (GHz): 0.699, 0.395, 0.288